Dissociation curves (computed, isolated molecules, molecules kept rigid in the shapes that they have in contact, zero with the same shapes far apart, ±0.4 kJ/mol):

O and FF, O···F

distance (Å)  energy (kJ/mol)
2.27          0
2.47          -4
2.67          -5
2.87          -5
3.07          -4
3.37          -3
3.67          -2
4.17          -1
4.67          -1
5.67          0
6.67          0
8.67          0

COCF and c1ccsc1, H···S

distance (Å)  energy (kJ/mol)
2.62          -8
2.82          -12
3.02          -13
3.22          -12
3.42          -11
3.72          -9
4.02          -7
4.52          -5
5.02          -3
6.02          -1
7.02          -1
9.02          0

Clc1cc[nH]n1 and N, H···N

distance (Å)  energy (kJ/mol)
1.57          -16
1.77          -35
1.97          -39
2.17          -37
2.37          -32
2.67          -24
2.97          -18
3.47          -11
3.97          -7
4.97          -3
5.97          -1
7.97          -1